## Computed geometry and vibrations of CO[C@@]1(OC[C@@H](N)S(N)(=O)=O)C[C@@H](Cl)[C@@H](N)C1, C8H18ClN3O4S (isolated molecules, Å, at the energy minimum)

35
CO[C@@]1(OC[C@@H](N)S(N)(=O)=O)C[C@@H](Cl)[C@@H](N)C1
H -0.77 -0.57 3.61
H -2.15 -0.48 -0.79
H 1.57 -1.19 -1.70
H -1.83 3.00 -2.45
H 0.40 2.30 0.22
N -2.94 0.00 -1.20
H 2.02 1.05 -0.36
Cl 3.77 -1.75 1.18
H -2.78 0.17 -2.19
C -1.59 2.32 -0.55
O -0.30 0.36 -0.03
C -0.52 1.71 0.34
H -0.71 -1.84 2.39
C 0.72 -0.30 0.73
N 2.43 -3.01 -1.26
H -0.84 1.78 1.37
N -1.22 2.37 -1.95
S -3.15 1.43 -0.44
C 1.90 -1.74 -0.81
C 2.94 -0.85 -0.14
H 1.02 -2.40 1.03
H -0.27 2.70 -2.05
H 3.73 -0.54 -0.82
H -0.20 -2.05 -0.21
O 0.49 -0.17 2.09
O -4.08 2.18 -1.21
H 2.76 -3.55 -0.47
H -1.84 3.29 -0.11
O -3.37 1.15 0.95
C 2.11 0.29 0.42
C -0.72 -0.76 2.55
H -1.59 -0.33 2.06
H 1.72 -3.55 -1.73
H 2.55 0.74 1.31
C 0.76 -1.74 0.21

Harmonic vibrations (cm^-1): 20, 38, 48, 76, 96, 118, 141, 148, 170, 199, 209, 223, 227, 244, 268, 277, 294, 310, 329, 340, 402, 407, 419, 436, 458, 489, 520, 532, 566, 599, 628, 685, 693, 744, 804, 810, 850, 852, 873, 887, 920, 950, 960, 1001, 1011, 1023, 1040, 1084, 1126, 1131, 1141, 1162, 1168, 1174, 1182, 1188, 1192, 1224, 1228, 1249, 1258, 1277, 1296, 1304, 1313, 1355, 1360, 1363, 1388, 1408, 1425, 1432, 1467, 1475, 1486, 1508, 1513, 1531, 1619, 1648, 1654, 3004, 3012, 3028, 3032, 3064, 3066, 3104, 3107, 3126, 3139, 3146, 3157, 3500, 3504, 3514, 3594, 3602, 3605
Zero-point energy: 759 kJ/mol
Entropy at 298.15 K (vibrations below 60 cm^-1 counted as 60): 577.3 J/(mol K)
Rotational constants (GHz): 0.836, 0.195, 0.187